Interaction energies (computed, isolated molecules, molecules kept rigid in the shapes that they have in contact, zero with the same shapes far apart, ±0.004 eV)

C=CC(Cl)Cl and fluoromethane, CF, Cl···C

distance (Å)  interaction energy (eV)
3.35          -0.084
3.55          -0.148
3.75          -0.161
3.95          -0.154
4.15          -0.138
4.45          -0.112
4.75          -0.088
5.25          -0.058
5.75          -0.038
6.75          -0.018
7.75          -0.010
9.75          -0.004

O=C(O)CC[SiH3] and formamide, NC=O, H···O

distance (Å)  interaction energy (eV)
1.27          -0.174
1.47          -0.681
1.67          -0.786
1.87          -0.733
2.07          -0.630
2.37          -0.470
2.67          -0.343
3.17          -0.204
3.67          -0.127
4.67          -0.058
5.67          -0.030
7.67          -0.012

CO[C@@H](C)N=O and ethane, CC, C···C

distance (Å)  interaction energy (eV)
3.34          -0.028
3.54          -0.073
3.74          -0.083
3.94          -0.077
4.14          -0.067
4.44          -0.049
4.74          -0.035
5.24          -0.020
5.74          -0.011
6.74          -0.005
7.74          -0.002
9.74          -0.001

O=C(O)C[SiH3] and acetylene, C#C, H···C

distance (Å)  interaction energy (eV)
1.88          -0.102
2.08          -0.196
2.28          -0.217
2.48          -0.205
2.68          -0.180
2.98          -0.137
3.28          -0.101
3.78          -0.059
4.28          -0.034
5.28          -0.013
6.28          -0.005
8.28          -0.001

CS[C@@H](C)O and N-methylacetamide, CNC(C)=O, H···O

distance (Å)  interaction energy (eV)
1.37          -0.158
1.57          -0.419
1.77          -0.474
1.97          -0.446
2.17          -0.389
2.47          -0.299
2.77          -0.224
3.27          -0.138
3.77          -0.088
4.77          -0.041
5.77          -0.022
7.77          -0.009

COCO and formaldehyde, C=O, H···O

distance (Å)  interaction energy (eV)
1.56          -0.073
1.76          -0.248
1.96          -0.285
2.16          -0.266
2.36          -0.229
2.66          -0.173
2.96          -0.128
3.46          -0.078
3.96          -0.051
4.96          -0.025
5.96          -0.014
7.96          -0.006